Computed geometry and vibrations (isolated molecules, Å, at the energy minimum)

COC/C=C/C=C/C=C/C(C)(C)C, C12H20O:

33
C12H20O
H -2.851 2.576 0.789
O 5.222 -0.886 -2.955
H -1.808 2.485 2.215
H -4.592 -0.698 1.379
H 5.267 -2.459 -1.609
C 0.969 0.111 -1.108
C 1.904 -0.713 -1.844
H -0.189 -1.459 -0.330
C -0.982 0.439 0.363
C -2.785 2.212 1.814
H 1.757 -1.789 -1.792
C 2.918 -0.230 -2.576
H 1.112 1.186 -1.158
C -1.993 -0.064 1.086
H -3.546 2.725 2.403
C -0.048 -0.384 -0.377
C 5.486 -1.387 -1.663
H -3.690 0.747 3.942
H 3.843 -0.835 -4.403
H -2.112 -1.145 1.115
H -5.171 0.879 1.924
H -3.090 -0.830 3.419
H -0.830 1.511 0.310
C 3.874 -1.086 -3.343
C -3.010 0.706 1.884
H 4.899 -0.873 -0.899
H 6.543 -1.229 -1.473
H -4.496 0.695 0.298
C -4.402 0.375 1.336
H 3.081 0.842 -2.627
H -1.951 0.474 3.766
C -2.929 0.246 3.343
H 3.600 -2.142 -3.231

Vibrational wavenumbers, cm⁻¹: 24, 38, 55, 60, 106, 129, 152, 178, 204, 231, 235, 250, 276, 294, 306, 335, 351, 361, 380, 417, 448, 479, 519, 560, 589, 780, 804, 853, 897, 945, 946, 948, 951, 961, 962, 988, 994, 1028, 1050, 1050, 1092, 1148, 1161, 1175, 1186, 1206, 1227, 1243, 1252, 1287, 1314, 1315, 1322, 1330, 1335, 1367, 1396, 1399, 1403, 1427, 1476, 1486, 1491, 1494, 1495, 1499, 1510, 1510, 1519, 1526, 1643, 1694, 1700, 2993, 2998, 3025, 3026, 3032, 3062, 3086, 3101, 3103, 3108, 3108, 3111, 3112, 3114, 3133, 3138, 3141, 3146, 3150, 3163
Zero-point energy: 769.3 kJ/mol
Entropy at 298.15 K (vibrations below 60 cm^-1 counted as 60): 528.9 J/(mol K)
Rotational constants (GHz): 2.572, 0.180, 0.177

COC/C=C/C=C\C=C\C(C)(C)C, C12H20O:

33
C12H20O
H -2.056 3.190 -2.517
C 0.160 -2.542 1.880
H -1.199 -4.056 2.626
H -0.103 -4.052 0.370
H 1.522 -2.934 3.530
O -0.643 3.678 -3.964
C 0.537 1.275 1.306
C 0.323 -1.054 2.029
H 0.331 1.081 -1.443
H -1.981 -2.514 2.253
C 0.367 -0.142 1.046
H -2.653 3.767 -4.089
C 1.391 -3.223 2.487
C 0.589 2.257 0.381
C -1.901 3.156 -3.598
H 0.726 3.275 0.725
H 2.293 -2.947 1.942
H -1.002 -2.679 3.713
H -0.868 -2.515 -0.033
C -1.083 -2.972 2.666
H 1.282 -4.308 2.447
C 0.011 -2.969 0.425
C 0.428 2.934 -3.408
H 0.888 -2.693 -0.161
H 1.323 3.312 -3.901
H 0.274 -0.464 0.017
H 0.633 1.556 2.349
H 0.666 4.115 -1.563
H 0.419 -0.704 3.055
H -2.006 2.119 -3.933
C 0.474 2.083 -1.054
H 0.320 1.871 -3.657
C 0.537 3.100 -1.926

Vibrational wavenumbers, cm⁻¹: 23, 28, 58, 69, 111, 124, 156, 173, 185, 230, 235, 244, 282, 307, 317, 336, 344, 380, 402, 418, 451, 490, 531, 556, 663, 772, 784, 850, 872, 946, 947, 949, 960, 963, 963, 980, 998, 1016, 1035, 1050, 1065, 1101, 1151, 1176, 1186, 1213, 1228, 1243, 1259, 1283, 1306, 1313, 1321, 1333, 1356, 1391, 1397, 1401, 1426, 1451, 1477, 1486, 1491, 1494, 1494, 1499, 1510, 1510, 1519, 1526, 1627, 1691, 1696, 2991, 2997, 3024, 3026, 3030, 3061, 3086, 3100, 3103, 3106, 3107, 3110, 3110, 3112, 3142, 3146, 3146, 3156, 3168, 3187
Zero-point energy: 770.0 kJ/mol
Entropy at 298.15 K (vibrations below 60 cm^-1 counted as 60): 526.8 J/(mol K)
Rotational constants (GHz): 1.594, 0.230, 0.218

COC/C=C/C=C/C=C/C(F)F, C9H12F2O:

24
C9H12F2O
H -1.181 -0.747 3.875
C 0.050 0.360 -1.494
H 0.422 -0.047 4.090
F 1.098 2.056 -5.684
H 1.018 -3.551 3.823
H -0.870 1.228 2.328
H -0.533 2.721 -4.755
H 0.504 -0.610 -1.664
H 0.622 -0.087 -4.133
O 0.367 -1.813 3.031
C -0.217 -0.583 3.374
C -0.419 0.256 2.159
H -0.738 1.697 -0.079
C 0.166 0.867 -3.900
C 0.571 -2.623 4.165
H -0.618 2.176 -2.466
H 1.244 -2.139 4.880
H 0.368 -1.090 0.766
C -0.287 0.723 -0.242
C -0.073 1.777 -5.043
C -0.081 -0.117 0.918
H -0.376 -2.842 4.668
F -0.877 1.182 -5.970
C -0.162 1.207 -2.647

Vibrational wavenumbers, cm⁻¹: 36, 44, 46, 77, 101, 120, 160, 188, 226, 231, 256, 271, 354, 364, 403, 486, 506, 545, 620, 681, 776, 841, 896, 934, 952, 991, 1029, 1040, 1065, 1078, 1078, 1156, 1171, 1176, 1187, 1188, 1220, 1246, 1268, 1278, 1321, 1322, 1330, 1351, 1371, 1423, 1431, 1482, 1501, 1505, 1521, 1650, 1700, 1711, 2958, 2980, 2998, 3055, 3100, 3140, 3143, 3145, 3153, 3158, 3182, 3185
Zero-point energy: 509.0 kJ/mol
Entropy at 298.15 K (vibrations below 60 cm^-1 counted as 60): 489.4 J/(mol K)
Rotational constants (GHz): 3.773, 0.187, 0.185